## Calculated conformers of C[S@](=O)/C=C\C(=O)OC[Si](C)(C)C (isolated molecules, atoms numbered as in the SMILES, hydrogens last, ±0.004 eV)

conformer: shape, relative energy (eV)
- 1: C1-S2-C4-C5 -87°; C4-C5-C6-O7 13°; C5-C6-O8-C9 178°; C6-O8-C9-Si10 -93°; O8-C9-Si10-C11 52°, 0.000
- 2: C1-S2-C4-C5 -89°; C4-C5-C6-O7 15°; C5-C6-O8-C9 177°; C6-O8-C9-Si10 -92°; O8-C9-Si10-C11 -64°, 0.000
- 3: C1-S2-C4-C5 -85°; C4-C5-C6-O7 8°; C5-C6-O8-C9 -178°; C6-O8-C9-Si10 92°; O8-C9-Si10-C11 -173°, 0.006
- 4: C1-S2-C4-C5 -86°; C4-C5-C6-O7 11°; C5-C6-O8-C9 179°; C6-O8-C9-Si10 178°; O8-C9-Si10-C11 -61°, 0.012